Calculated effects of one substituent (gas phase, 298.15 K, machine-learned potential, ±2 kJ/mol)

Bond dissociation enthalpy

| substituent | molecule | product | bond dissociation enthalpy (kJ/mol) |
| --- | --- | --- | --- |
| hydroxymethyl | OCC(CO)CC1CCC1 | O[CH]C(CO)CC1CCC1 + [H] | 391 |
| methylthio | CSC(CO)CC1CCC1 | CSC([CH]O)CC1CCC1 + [H] | 391 |
| H | OCCCC1CCC1 | O[CH]CCC1CCC1 + [H] | 397 |
| cyanomethyl | N#CCC(CO)CC1CCC1 | N#CCC([CH]O)CC1CCC1 + [H] | 398 |
| cyclobutyl | OCC(CC1CCC1)C1CCC1 | O[CH]C(CC1CCC1)C1CCC1 + [H] | 399 |
| methoxy | COC(CO)CC1CCC1 | COC([CH]O)CC1CCC1 + [H] | 400 |
| hydroxy | OCC(O)CC1CCC1 | O[CH]C(O)CC1CCC1 + [H] | 401 |

| substituent | molecule | product | bond dissociation enthalpy (kJ/mol) |
| --- | --- | --- | --- |
| cyclopropyl | C#Cc1cccc(CCC2CC2)c1 | C#Cc1c[c]cc(CCC2CC2)c1 + [H] | 472 |
| methoxycarbonyl | C#Cc1cccc(CCC(=O)OC)c1 | C#Cc1c[c]cc(CCC(=O)OC)c1 + [H] | 472 |
| formyl | C#Cc1cccc(CCC=O)c1 | C#Cc1c[c]cc(CCC=O)c1 + [H] | 472 |
| acetamido | C#Cc1cccc(CCNC(C)=O)c1 | C#Cc1c[c]cc(CCNC(C)=O)c1 + [H] | 472 |
| mercapto | C#Cc1cccc(CCS)c1 | C#Cc1c[c]cc(CCS)c1 + [H] | 472 |
| trifluoromethyl | C#Cc1cccc(CCC(F)(F)F)c1 | C#Cc1c[c]cc(CCC(F)(F)F)c1 + [H] | 473 |
| nitro | C#Cc1cccc(CC[N+](=O)[O-])c1 | C#Cc1c[c]cc(CC[N+](=O)[O-])c1 + [H] | 473 |
| cyano | C#Cc1cccc(CCC#N)c1 | C#Cc1c[c]cc(CCC#N)c1 + [H] | 473 |

Oxime formation with NO

| substituent | molecule | product | reaction enthalpy (kJ/mol) |
| --- | --- | --- | --- |
| trifluoromethyl | O=C(Cc1ccco1)CC(F)(F)F | ON=C(Cc1ccco1)CC(F)(F)F + O | -52 |
| phenoxy | O=C(COc1ccccc1)Cc1ccco1 | ON=C(COc1ccccc1)Cc1ccco1 + O | -49 |
| 4-pyridyl | O=C(Cc1ccncc1)Cc1ccco1 | ON=C(Cc1ccncc1)Cc1ccco1 + O | -48 |
| dimethylphosphino | CP(C)CC(=O)Cc1ccco1 | CP(C)CC(Cc1ccco1)=NO + O | -46 |
| H | CC(=O)Cc1ccco1 | CC(Cc1ccco1)=NO + O | -46 |
| methyl | CCC(=O)Cc1ccco1 | CCC(Cc1ccco1)=NO + O | -43 |
| hydroxymethyl | O=C(CCO)Cc1ccco1 | OCCC(Cc1ccco1)=NO + O | -43 |